Bond strengths, calculated (gas phase, 298.15 K, machine-learned potential, ±0.5 kcal/mol)

FC(F)C1CCNS1

bond  radicals formed                        bond dissociation enthalpy (kcal/mol)
N-H   FC(F)C1CC[N]S1 + hydrogen atom ([H])   80.6
C-C   F[CH]F + [CH]1CCNS1                    87.3
C-H   FC(F)[C]1CCNS1 + hydrogen atom ([H])   93.6
C-H   FC(F)C1C[CH]NS1 + hydrogen atom ([H])  96.0
C-H   FC(F)C1[CH]CNS1 + hydrogen atom ([H])  98.7
C-H   F[C](F)C1CCNS1 + hydrogen atom ([H])   101.5
C-F   fluorine atom ([F]) + F[CH]C1CCNS1     120.9

CN=C(C[SiH3])OC

bond  radicals formed                            bond dissociation enthalpy (kcal/mol)
C-O   CN=C([O])C[SiH3] + methyl radical ([CH3])  71.4
C-N   methyl radical ([CH3]) + COC(=[N])C[SiH3]  79.6
C-Si  [CH2]C(=NC)OC + [SiH3]                     80.9
C-H   [CH2]N=C(C[SiH3])OC + hydrogen atom ([H])  89.3
Si-H  CN=C(C[SiH2])OC + hydrogen atom ([H])      92.4
C-C   CN=[C]OC + [CH2][SiH3]                     92.5
C-H   CN=C([CH][SiH3])OC + hydrogen atom ([H])   92.9
C-O   CN=[C]C[SiH3] + methoxy radical (C[O])     95.5
C-H   [CH2]OC(C[SiH3])=NC + hydrogen atom ([H])  98.9

O=Cc1coc(F)n1

bond  radicals formed                        bond dissociation enthalpy (kcal/mol)
C-H   O=[C]c1coc(F)n1 + hydrogen atom ([H])  92.2
C-C   formyl radical ([CH]=O) + Fc1n[c]co1   104.3
C-H   O=Cc1[c]oc(F)n1 + hydrogen atom ([H])  123.4
C-F   O=Cc1co[c]n1 + fluorine atom ([F])     131.2

CS(=O)(=O)C=CCCl

bond  radicals formed                             bond dissociation enthalpy (kcal/mol)
C-Cl  [CH2]C=CS(C)(=O)=O + chlorine atom ([Cl])   68.9
C-S   methyl radical ([CH3]) + O=[S](=O)C=CCCl    72.4
C-S   C[S](=O)=O + [CH]=CCCl                      81.2
C-H   CS(=O)(=O)C=C[CH]Cl + hydrogen atom ([H])   83.7
C-C   [CH]=CS(C)(=O)=O + [CH2]Cl                  99.3
C-H   [CH2]S(=O)(=O)C=CCCl + hydrogen atom ([H])  104.4
C-H   CS(=O)(=O)C=[C]CCl + hydrogen atom ([H])    109.4
C-H   CS(=O)(=O)[C]=CCCl + hydrogen atom ([H])    112.5

2-dihydroxyborylpyridine (OB(O)c1ccccn1)

bond  radicals formed                         bond dissociation enthalpy (kcal/mol)
C-H   OB(O)c1ccc[c]n1 + hydrogen atom ([H])   107.5
C-H   OB(O)c1c[c]ccn1 + hydrogen atom ([H])   111.7
C-H   OB(O)c1cc[c]cn1 + hydrogen atom ([H])   113.1
C-H   OB(O)c1[c]cccn1 + hydrogen atom ([H])   113.6
C-B   O[B]O + [c]1ccccn1                      115.3
O-H   [O]B(O)c1ccccn1 + hydrogen atom ([H])   116.8
B-O   hydroxyl radical ([OH]) + O[B]c1ccccn1  151.8

C=CC(S)OC=CC

bond  radicals formed                          bond dissociation enthalpy (kcal/mol)
C-O   C=C[CH]S + CC=C[O]                       43.8
C-S   C=C[CH]OC=CC + sulfanyl radical ([SH])   58.1
C-H   C=C[C](S)OC=CC + hydrogen atom ([H])     81.8
C-H   [CH2]C=COC(S)C=C + hydrogen atom ([H])   86.6
S-H   C=CC([S])OC=CC + hydrogen atom ([H])     87.4
C-C   vinyl radical ([CH]=C) + CC=CO[CH]S      95.7
C-O   C=CC([O])S + [CH]=CC                     96.9
C-C   [CH]=COC(S)C=C + methyl radical ([CH3])  101.8
C-H   C=CC(S)O[C]=CC + hydrogen atom ([H])     108.8
C-H   C=CC(S)OC=[C]C + hydrogen atom ([H])     109.0
C-H   C=[C]C(S)OC=CC + hydrogen atom ([H])     111.0
C-H   [CH]=CC(S)OC=CC + hydrogen atom ([H])    112.1